Electron affinities of radicals, calculated (gas phase, 298.15 K, ±1.8 kJ/mol)

radical: anion; electron affinity (kJ/mol)
[NH]N1CCNCC1: [NH-]N1CCNCC1; 22.0
NN1CC[N]CC1: NN1CC[N-]CC1; 92.6